Bonds broken and formed, computed (gas phase, 298.15 K, bond dissociation enthalpies in kcal/mol, from a machine-learned potential, ±0.5 kcal/mol)

CC(C)(C)c1ccc(F)s1 + chlorine (ClCl) → CC(C)(Cl)c1ccc(F)s1 + chloromethane (CCl); broken C-C in CC(C)(C)c1ccc(F)s1 72.9, Cl-Cl in chlorine (ClCl) 57.8; formed C-Cl in CC(C)(Cl)c1ccc(F)s1 68.5, C-Cl in chloromethane (CCl) 83.6; ΔH 130.7 - 152.1 = -21.4 kcal/mol